Enthalpies of isomers (calculated, isolated molecules, 298.15 K)

**C5H11NO2 (±0.8 kJ/mol)**

| isomer | ΔH relative to the lowest isomer listed (kJ/mol) |
| --- | --- |
| N[C@@H]1CO[C@@H](CO)C1 | 5.1 |
| N[C@@H]1CO[C@H](CO)C1 | 0.0 |

**C11H12ClN (±1 kJ/mol)**

| isomer | ΔH relative to the lowest isomer listed (kJ/mol) |
| --- | --- |
| NC/C=C\C=C/c1ccc(Cl)cc1 | 16.5 |
| NC/C=C/C=C\c1ccc(Cl)cc1 | 9.9 |
| NC/C=C\C=C\c1ccc(Cl)cc1 | 6.6 |
| NC/C=C/C=C/c1ccc(Cl)cc1 | 0.0 |

**C12H14N4O3S (±1.3 kJ/mol)**

| isomer | ΔH relative to the lowest isomer listed (kJ/mol) |
| --- | --- |
| O=[N+]([O-])[C@@]12CCCCN[C@H]1C[C@@H](C#Cc1ncns1)O2 | 14.8 |
| O=[N+]([O-])[C@@]12CCCCN[C@H]1C[C@H](C#Cc1ncns1)O2 | 9.9 |
| O=[N+]([O-])[C@@]12CCCCN[C@@H]1C[C@@H](C#Cc1ncns1)O2 | 2.8 |
| O=[N+]([O-])[C@@]12CCCCN[C@@H]1C[C@H](C#Cc1ncns1)O2 | 0.0 |

**C4H4BrNO2 (±1.5 kJ/mol)**

| isomer | ΔH relative to the lowest isomer listed (kJ/mol) |
| --- | --- |
| OCc1cc(Br)no1 | 103.8 |
| OCc1coc(Br)n1 | 8.4 |
| OCc1nc(Br)co1 | 0.0 |

**C17H25NO4S (±1.4 kJ/mol)**

| isomer | ΔH relative to the lowest isomer listed (kJ/mol) |
| --- | --- |
| N#C[C@@H]1C[C@@H]2C[C@H](S(=O)(=O)[C@H]3CCC[C@@H]4CCO[C@H]4C3)O[C@H]2C1 | 54.7 |
| N#C[C@@H]1C[C@@H]2C[C@@H](S(=O)(=O)[C@H]3CCC[C@H]4CCO[C@H]4C3)O[C@H]2C1 | 53.7 |
| N#C[C@@H]1C[C@@H]2C[C@H](S(=O)(=O)[C@H]3CCC[C@@H]4CCO[C@H]4C3)O[C@@H]2C1 | 13.8 |
| N#C[C@@H]1C[C@@H]2C[C@@H](S(=O)(=O)[C@@H]3CCC[C@H]4CCO[C@H]4C3)O[C@@H]2C1 | 0.0 |

**C6H7ClO2 (±0.8 kJ/mol)**

| isomer | ΔH relative to the lowest isomer listed (kJ/mol) |
| --- | --- |
| O=C/C=C\[C@@H](C=O)CCl | 5.1 |
| O=C/C=C/[C@@H](C=O)CCl | 0.0 |

**C10H19BFNO5S2 (±1.3 kJ/mol)**

| isomer | ΔH relative to the lowest isomer listed (kJ/mol) |
| --- | --- |
| CS[C@@H]1C[C@@H](F)[C@@H](S(C)(=O)=O)[C@@H](NC(C)=O)[C@H]1B(O)O | 11.8 |
| CS[C@@H]1C[C@@H](F)[C@H](S(C)(=O)=O)[C@H](NC(C)=O)[C@@H]1B(O)O | 8.9 |
| CS[C@@H]1C[C@@H](F)[C@@H](S(C)(=O)=O)[C@H](NC(C)=O)[C@H]1B(O)O | 3.8 |
| CS[C@@H]1C[C@@H](F)[C@H](S(C)(=O)=O)[C@@H](NC(C)=O)[C@H]1B(O)O | 0.0 |

**C5H11NO2S (±0.8 kJ/mol)**

| isomer | ΔH relative to the lowest isomer listed (kJ/mol) |
| --- | --- |
| C/N=C(/C[S@@](C)=O)OC | 11.2 |
| C/N=C(\C[S@@](C)=O)OC | 0.0 |